Bond lengths and angles of ON[C@@H]1CC[C@@H]2CCN[C@@H]2O1, calculated (isolated molecules, atoms numbered as in the SMILES, hydrogens last)

bond,length (Å)
O1-N2,1.426
N2-C3,1.438
C3-C4,1.513
C4-C5,1.523
C5-C6,1.523
C6-C7,1.527
C7-C8,1.526
C8-N9,1.470
N9-C10,1.434
C10-O11,1.432
O11-C3,1.425
C10-C6,1.530
O1-H12,0.968
N2-H13,1.016
C3-H14,1.099
C4-H15,1.089
C4-H16,1.089
C5-H17,1.094
C5-H18,1.091
C6-H19,1.095
C7-H20,1.090
C7-H21,1.088
C8-H22,1.094
C8-H23,1.089
N9-H24,1.005
C10-H25,1.095

angle,value (degrees)
O1-N2-C3,109.5
N2-C3-C4,112.2
N2-C3-O11,107.9
C4-C3-O11,110.3
C3-C4-C5,109.4
C4-C5-C6,112.0
C5-C6-C7,117.4
C5-C6-C10,114.2
C7-C6-C10,101.1
C6-C7-C8,101.9
C7-C8-N9,103.6
C8-N9-C10,110.2
N9-C10-O11,107.2
N9-C10-C6,105.6